Proton affinities of C=C(C)C(O)C(=O)CO (computed, isolated molecules, 298.15 K, from a machine-learned potential, ±0.5 kcal/mol)

ion formed	atom	proton affinity (kcal/mol)
C=C(C)C(O)C(=[OH+])CO	O	198.7
C=C(C)C([OH2+])C(=O)CO	O	193.4